**Conformers, calculated (isolated molecules, atoms numbered as in the SMILES, hydrogens last, from a machine-learned potential, ±0.004 eV)**

NCCCCF

| conformer | shape | energy above the lowest (eV) |
| --- | --- | --- |
| 1 | H7-N1-C2-C3 -59°; N1-C2-C3-C4 180°; C2-C3-C4-C5 -180°; C3-C4-C5-F6 63° | 0.000 |
| 2 | H7-N1-C2-C3 180°; N1-C2-C3-C4 -178°; C2-C3-C4-C5 -177°; C3-C4-C5-F6 64° | 0.000 |
| 3 | H7-N1-C2-C3 -73°; N1-C2-C3-C4 62°; C2-C3-C4-C5 176°; C3-C4-C5-F6 -63° | 0.000 |
| 4 | H7-N1-C2-C3 -79°; N1-C2-C3-C4 57°; C2-C3-C4-C5 59°; C3-C4-C5-F6 -75° | 0.002 |
| 5 | H7-N1-C2-C3 56°; N1-C2-C3-C4 63°; C2-C3-C4-C5 178°; C3-C4-C5-F6 -62° | 0.013 |

NCCCCc1ccc(F)cc1

| conformer | shape | energy above the lowest (eV) |
| --- | --- | --- |
| 1 | H13-N1-C2-C3 -64°; N1-C2-C3-C4 -179°; C2-C3-C4-C5 180°; C3-C4-C5-C6 65°; C4-C5-C6-C7 -102° | 0.000 |
| 2 | H13-N1-C2-C3 -58°; N1-C2-C3-C4 180°; C2-C3-C4-C5 -179°; C3-C4-C5-C6 -63°; C4-C5-C6-C7 105° | 0.001 |
| 3 | H13-N1-C2-C3 -69°; N1-C2-C3-C4 -64°; C2-C3-C4-C5 179°; C3-C4-C5-C6 64°; C4-C5-C6-C7 -105° | 0.003 |
| 4 | H13-N1-C2-C3 -72°; N1-C2-C3-C4 64°; C2-C3-C4-C5 177°; C3-C4-C5-C6 -180°; C4-C5-C6-C7 -89° | 0.004 |
| 5 | H13-N1-C2-C3 59°; N1-C2-C3-C4 180°; C2-C3-C4-C5 180°; C3-C4-C5-C6 180°; C4-C5-C6-C7 -89° | 0.006 |

NCCCCc1ccco1

| conformer | shape | energy above the lowest (eV) |
| --- | --- | --- |
| 1 | H11-N1-C2-C3 -64°; N1-C2-C3-C4 -56°; C2-C3-C4-C5 -57°; C3-C4-C5-C6 -56°; C4-C5-C6-C7 118° | 0.000 |
| 2 | H11-N1-C2-C3 60°; N1-C2-C3-C4 180°; C2-C3-C4-C5 -179°; C3-C4-C5-C6 62°; C4-C5-C6-C7 -117° | 0.007 |
| 3 | H11-N1-C2-C3 -68°; N1-C2-C3-C4 -65°; C2-C3-C4-C5 178°; C3-C4-C5-C6 61°; C4-C5-C6-C7 -119° | 0.010 |
| 4 | H11-N1-C2-C3 60°; N1-C2-C3-C4 177°; C2-C3-C4-C5 63°; C3-C4-C5-C6 54°; C4-C5-C6-C7 -117° | 0.016 |
| 5 | H11-N1-C2-C3 57°; N1-C2-C3-C4 64°; C2-C3-C4-C5 178°; C3-C4-C5-C6 -63°; C4-C5-C6-C7 118° | 0.020 |

NCCCN[N+](=O)[O-]

| conformer | shape | energy above the lowest (eV) |
| --- | --- | --- |
| 1 | H9-N1-C2-C3 68°; N1-C2-C3-C4 61°; C2-C3-C4-N5 -70°; C3-C4-N5-N6 -69°; C4-N5-N6-O7 153°; hydrogen bond N5-H···N1 2.15 Å | 0.000 |
| 2 | H9-N1-C2-C3 -171°; N1-C2-C3-C4 69°; C2-C3-C4-N5 -67°; C3-C4-N5-N6 173°; C4-N5-N6-O7 -160°; hydrogen bond N5-H···N1 2.05 Å | 0.005 |
| 3 | H9-N1-C2-C3 -63°; N1-C2-C3-C4 -46°; C2-C3-C4-N5 -40°; C3-C4-N5-N6 -61°; C4-N5-N6-O7 155° | 0.041 |
| 4 | H9-N1-C2-C3 73°; N1-C2-C3-C4 62°; C2-C3-C4-N5 -178°; C3-C4-N5-N6 -87°; C4-N5-N6-O7 -160° | 0.133 |
| 5 | H9-N1-C2-C3 -159°; N1-C2-C3-C4 -72°; C2-C3-C4-N5 62°; C3-C4-N5-N6 166°; C4-N5-N6-O7 -159° | 0.140 |